## Calculated bond lengths and angles (isolated molecules, atoms numbered as in the SMILES, hydrogens last)

### CO/C=C(\O)CCC(=O)O

| bond | length (Å) |
| --- | --- |
| C1-O2 | 1.418 |
| O2-C3 | 1.375 |
| C3=C4 | 1.333 |
| C4-O5 | 1.367 |
| C4-C6 | 1.488 |
| C6-C7 | 1.525 |
| C7-C8 | 1.504 |
| C8=O9 | 1.203 |
| C8-O10 | 1.349 |

| angle | value (degrees) |
| --- | --- |
| C1-O2-C3 | 112.7 |
| O2-C3-C4 | 118.9 |
| C3-C4-O5 | 121.6 |
| C3-C4-C6 | 124.8 |
| O5-C4-C6 | 113.7 |
| C4-C6-C7 | 111.8 |
| C6-C7-C8 | 112.0 |
| C7-C8-O9 | 125.8 |
| C7-C8-O10 | 111.8 |
| O9-C8-O10 | 122.4 |

### CO/C=C(\O)CCOC

| bond | length (Å) |
| --- | --- |
| C1-O2 | 1.418 |
| O2-C3 | 1.377 |
| C3=C4 | 1.333 |
| C4-O5 | 1.366 |
| C4-C6 | 1.487 |
| C6-C7 | 1.517 |
| C7-O8 | 1.409 |
| O8-C9 | 1.407 |

| angle | value (degrees) |
| --- | --- |
| C1-O2-C3 | 112.7 |
| O2-C3-C4 | 118.8 |
| C3-C4-O5 | 121.3 |
| C3-C4-C6 | 125.0 |
| O5-C4-C6 | 113.7 |
| C4-C6-C7 | 112.6 |
| C6-C7-O8 | 108.6 |
| C7-O8-C9 | 111.4 |

### CO/C=C(/O)Cc1ccc([N+](=O)[O-])cc1

| bond | length (Å) |
| --- | --- |
| C1-O2 | 1.419 |
| O2-C3 | 1.371 |
| C3=C4 | 1.335 |
| C4-O5 | 1.370 |
| C4-C6 | 1.494 |
| C6-C7 | 1.509 |
| C7:C8 | 1.394 |
| C8:C9 | 1.389 |
| C9:C10 | 1.385 |
| C10-N11 | 1.467 |
| N11=O12 | 1.223 |
| N11-O13 | 1.223 |
| C10:C14 | 1.387 |
| C14:C15 | 1.387 |
| C15:C7 | 1.396 |

| angle | value (degrees) |
| --- | --- |
| C1-O2-C3 | 112.5 |
| O2-C3-C4 | 121.0 |
| C3-C4-O5 | 123.3 |
| C3-C4-C6 | 124.3 |
| O5-C4-C6 | 112.3 |
| C4-C6-C7 | 111.3 |
| C6-C7-C8 | 121.0 |
| C6-C7-C15 | 119.7 |
| C8-C7-C15 | 119.3 |
| C7-C8-C9 | 120.8 |
| C8-C9-C10 | 118.4 |
| C9-C10-N11 | 118.9 |
| C9-C10-C14 | 122.3 |
| N11-C10-C14 | 118.8 |

### CO/C=C(/O)Cc1cccs1

| bond | length (Å) |
| --- | --- |
| C1-O2 | 1.416 |
| O2-C3 | 1.369 |
| C3=C4 | 1.333 |
| C4-O5 | 1.373 |
| C4-C6 | 1.499 |
| C6-C7 | 1.500 |
| C7:C8 | 1.369 |
| C8:C9 | 1.424 |
| C9:C10 | 1.364 |
| C10:S11 | 1.713 |
| S11:C7 | 1.721 |

| angle | value (degrees) |
| --- | --- |
| C1-O2-C3 | 112.4 |
| O2-C3-C4 | 121.1 |
| C3-C4-O5 | 118.6 |
| C3-C4-C6 | 124.4 |
| O5-C4-C6 | 116.9 |
| C4-C6-C7 | 111.7 |
| C6-C7-C8 | 127.8 |
| C6-C7-S11 | 121.5 |
| C8-C7-S11 | 110.6 |
| C7-C8-C9 | 113.1 |
| C8-C9-C10 | 112.2 |
| C9-C10-S11 | 111.7 |
| C10-S11-C7 | 92.3 |

### CO/C=C(\O)Cc1cccs1

| bond | length (Å) |
| --- | --- |
| C1-O2 | 1.418 |
| O2-C3 | 1.376 |
| C3=C4 | 1.334 |
| C4-O5 | 1.364 |
| C4-C6 | 1.495 |
| C6-C7 | 1.496 |
| C7:C8 | 1.367 |
| C8:C9 | 1.423 |
| C9:C10 | 1.365 |
| C10:S11 | 1.712 |
| S11:C7 | 1.721 |

| angle | value (degrees) |
| --- | --- |
| C1-O2-C3 | 112.8 |
| O2-C3-C4 | 118.3 |
| C3-C4-O5 | 121.5 |
| C3-C4-C6 | 126.1 |
| O5-C4-C6 | 112.4 |
| C4-C6-C7 | 114.3 |
| C6-C7-C8 | 128.0 |
| C6-C7-S11 | 121.4 |
| C8-C7-S11 | 110.6 |
| C7-C8-C9 | 113.2 |
| C8-C9-C10 | 112.3 |
| C9-C10-S11 | 111.5 |
| C10-S11-C7 | 92.4 |

### COC/C(O)=C/Br

| bond | length (Å) |
| --- | --- |
| C1-O2 | 1.410 |
| O2-C3 | 1.401 |
| C3-C4 | 1.495 |
| C4-O5 | 1.352 |
| C4=C6 | 1.331 |
| C6-Br7 | 1.885 |

| angle | value (degrees) |
| --- | --- |
| C1-O2-C3 | 111.3 |
| O2-C3-C4 | 110.0 |
| C3-C4-O5 | 111.0 |
| C3-C4-C6 | 123.5 |
| O5-C4-C6 | 125.5 |
| C4-C6-Br7 | 120.1 |